Calculated enthalpies of isomers of C7H10F2N4O2S (gas phase, 298.15 K, from a machine-learned potential, ±3 kJ/mol)

| isomer | ΔH relative to the lowest isomer listed (kJ/mol) |
| --- | --- |
| NS(=O)(=O)[C@@H](n1ccnc1)[C@@]1(C(F)F)CN1 | 19.0 |
| CNS(=O)(=O)c1ccnnc1NCC(F)F | 0.0 |